Computed proton affinities (gas phase, 298.15 K, machine-learned potential, ±0.4 kcal/mol)

**C=CC(=O)OCC(C)C**

| ion formed | atom | proton affinity (kcal/mol) |
| --- | --- | --- |
| C=CC(=[OH+])OCC(C)C | O | 201.8 |
| C=CC(=O)[OH+]CC(C)C | O | 183.3 |

**NCCC=S**

| ion formed | atom | proton affinity (kcal/mol) |
| --- | --- | --- |
| [NH3+]CCC=S | N | 222.1 |